# Electron affinities of radicals (calculated, gas phase, 298.15 K, ±0.02 eV)

| radical | anion | electron affinity (eV) |
| --- | --- | --- |
| CC=NC(=O)[CH]CC | CC=NC(=O)[CH-]CC | 1.902 |